# (CsCl)14 clusters by shape (±1.7 kJ/mol), computed

| shape | neighbours per atom | length × width × height (Å) | energy above the lowest of the shapes tried (kJ/mol) |
| --- | --- | --- | --- |
| hollow cage | 3.0 | 11.3 × 11.1 × 8.3 | 54 |
| irregular | 3.5 | 17.5 × 7.1 × 5.2 | 0 |

Lowest (Å):
28
Cs14Cl14
Cl      0.540      2.777      8.414
Cs      1.851     -0.183      8.889
Cs     -2.473      1.603      8.652
Cl     -1.156     -1.389      8.780
Cs      2.015      3.106      5.523
Cl      3.060      0.059      5.925
Cl     -3.780      0.752      5.819
Cl      0.611      2.337      2.679
Cs     -2.537      1.462      2.853
Cs     -2.364     -2.156      5.870
Cs      2.022     -0.736      2.906
Cl     -1.274     -1.713      2.776
Cs      0.735      1.418     -0.615
Cl      3.639     -0.059      0.125
Cl     -2.765      1.122     -0.464
Cl      0.245      2.563     -3.731
Cs     -3.002      2.585     -3.386
Cs     -2.316     -2.101     -0.309
Cs      3.569     -1.859     -2.488
Cl      0.349     -1.743     -2.045
Cs      2.555      2.588     -5.959
Cl      3.331     -0.576     -5.524
Cl     -3.325      0.536     -5.814
Cl     -0.484     -2.629     -7.917
Cs     -2.194     -0.027     -8.767
Cs     -0.216     -0.629     -5.160
Cs      2.440     -1.570     -8.515
Cl      0.820      1.248     -8.339


# (LiBr)20 clusters by shape (machine-learned potential, ±0.017 eV)

| shape | neighbours per atom | length × width × height (Å) | energy above the lowest of the shapes tried (eV) |
| --- | --- | --- | --- |
| block of 2 × 4 × 5 atoms | 4.1 | 10.5 × 8.1 × 3.0 | 0.00 |
| stack of 5 rings of 8 atoms | 3.6 | 10.5 × 6.5 × 6.5 | 1.27 |
| hollow cage | 3.0 | 11.1 × 10.3 × 6.2 | 0.87 |
| stack of 4 rings of 10 atoms | 3.5 | 8.6 × 8.2 × 8.1 | 1.84 |

Lowest (Å):
Li 0.288 0.162 0.167
Br -0.213 -0.238 2.535
Li 0.219 -0.012 5.064
Br -0.207 -0.231 7.595
Li 0.302 0.175 9.960
Br -0.215 2.544 -0.190
Li 0.052 2.429 2.462
Br -0.233 2.474 5.061
Li 0.061 2.437 7.658
Br -0.199 2.560 10.313
Li 0.180 5.121 0.023
Br -0.189 5.050 2.535
Li 0.148 5.178 5.057
Br -0.183 5.058 7.579
Li 0.195 5.134 10.091
Br -0.142 7.633 -0.076
Li 0.160 7.583 2.458
Br -0.184 7.830 5.053
Li 0.168 7.589 7.649
Br -0.127 7.646 10.186
Br 2.663 -0.082 -0.066
Li 2.362 -0.023 2.469
Br 2.709 -0.268 5.059
Li 2.367 -0.016 7.652
Br 2.678 -0.069 10.187
Li 2.346 2.430 0.025
Br 2.717 2.509 2.537
Li 2.384 2.387 5.057
Br 2.723 2.514 7.577
Li 2.361 2.443 10.088
Br 2.741 5.010 -0.193
Li 2.473 5.132 2.457
Br 2.766 5.095 5.053
Li 2.480 5.139 7.649
Br 2.758 5.023 10.298
Li 2.234 7.393 0.154
Br 2.733 7.803 2.521
Li 2.307 7.580 5.050
Br 2.740 7.810 7.577
Li 2.248 7.405 9.946


# (NaI)24 clusters by shape (machine-learned potential, ±0.4 kcal/mol)

shape                         neighbours per atom  length × width × height (Å)  energy above the lowest of the shapes tried (kcal/mol)
stack of 4 rings of 12 atoms  3.5                  11.8 × 11.8 × 9.5            85.2
block of 3 × 4 × 4 atoms      4.3                  9.8 × 9.7 × 6.6              0.0
stack of 6 rings of 8 atoms   3.7                  15.6 × 7.8 × 7.8             57.1
block of 2 × 4 × 6 atoms      4.2                  15.7 × 9.6 × 3.5             11.2
stack of 8 rings of 6 atoms   3.8                  21.6 × 6.5 × 5.7             41.5

Lowest (Å):
Na 0.158 0.259 0.280
I -0.125 -0.142 3.206
Na 0.047 0.078 6.350
I 0.028 -0.043 9.383
I -0.126 3.184 -0.132
Na -0.035 3.037 3.050
I -0.185 3.145 6.181
Na 0.057 2.989 9.249
Na 0.050 6.327 0.084
I -0.182 6.168 3.150
Na -0.027 6.275 6.281
I -0.115 6.130 9.462
I 0.018 9.357 -0.049
Na 0.047 9.235 2.983
I -0.119 9.453 6.127
Na 0.166 9.058 9.055
I 3.100 -0.154 -0.139
Na 3.099 -0.043 3.068
I 3.096 -0.196 6.163
Na 3.104 0.052 9.276
Na 3.098 3.052 -0.038
I 3.098 3.092 3.098
Na 3.099 3.020 6.294
I 3.108 3.165 9.511
I 3.099 6.147 -0.194
Na 3.100 6.289 3.025
I 3.104 6.217 6.221
Na 3.107 6.259 9.356
Na 3.095 9.260 0.047
I 3.096 9.506 3.160
Na 3.105 9.348 6.255
I 3.109 9.463 9.461
Na 6.042 0.263 0.271
I 6.321 -0.142 3.198
Na 6.146 0.073 6.340
I 6.179 -0.051 9.371
I 6.323 3.189 -0.135
Na 6.229 3.040 3.044
I 6.384 3.142 6.172
Na 6.157 2.980 9.239
Na 6.149 6.335 0.077
I 6.382 6.172 3.144
Na 6.236 6.271 6.276
I 6.331 6.125 9.455
I 6.170 9.366 -0.052
Na 6.147 9.240 2.980
I 6.326 9.452 6.122
Na 6.050 9.052 9.051